# Calculated bond lengths and angles of CC(=O)O[C@@H]1C[N@@]1CO (gas phase, atoms numbered as in the SMILES, hydrogens last)

bond: length (Å)
C1-C2: 1.495
C2=O3: 1.205
C2-O4: 1.352
O4-C5: 1.403
C5-C6: 1.467
C6-N7: 1.470
N7-C8: 1.456
C8-O9: 1.394
N7-C5: 1.434

angle: value (degrees)
C1-C2-O3: 125.8
C1-C2-O4: 111.2
O3-C2-O4: 123.0
C2-O4-C5: 113.1
O4-C5-C6: 119.1
O4-C5-N7: 115.7
C6-C5-N7: 60.9
C5-C6-N7: 58.5
C6-N7-C8: 116.7
C6-N7-C5: 60.7
C8-N7-C5: 113.4
N7-C8-O9: 110.1